Geometry (calculated, isolated molecules, Å, at the energy minimum)

CC(C)[C@@H](Cl)CCCO, C7H15ClO:

24
CC(C)[C@@H](Cl)CCCO C7H15ClO
C -0.23 2.43 0.60
C -0.41 1.11 1.34
C -1.46 1.24 2.44
C -0.69 -0.07 0.42
Cl -2.27 0.15 -0.43
C 0.39 -0.34 -0.60
C 0.22 -1.66 -1.34
C 1.38 -1.95 -2.27
O 2.62 -2.07 -1.58
H 0.00 3.22 1.31
H 0.57 2.38 -0.13
H -1.15 2.70 0.08
H 0.55 0.86 1.82
H -2.42 1.53 2.01
H -1.59 0.30 2.97
H -1.16 2.00 3.16
H -0.85 -0.96 1.04
H 1.35 -0.35 -0.08
H 0.43 0.48 -1.32
H 0.12 -2.48 -0.62
H -0.70 -1.64 -1.93
H 1.18 -2.86 -2.85
H 1.52 -1.13 -2.98
H 2.59 -2.86 -1.05

Rotational constants (GHz): 2.122, 0.654, 0.567

C=CCSC[N+](=O)[O-], C4H7NO2S:

15
C=CCSC[N+](=O)[O-] C4H7NO2S
C 0.57 1.87 0.84
C -0.61 1.58 0.29
C -0.75 0.79 -0.97
S -1.49 -0.85 -0.65
C -0.25 -1.56 0.41
N 0.94 -2.01 -0.37
O 1.76 -1.16 -0.68
O 1.01 -3.19 -0.67
H 1.49 1.54 0.39
H 0.63 2.44 1.76
H -1.53 1.91 0.76
H -1.45 1.25 -1.66
H 0.21 0.65 -1.47
H -0.66 -2.44 0.89
H 0.12 -0.83 1.13

Rotational constants (GHz): 2.679, 1.237, 0.967

C=C[C@@]12Nc3c[nH]cc3[C@@H]1CCN[C@@H]2Br, C11H14BrN3:

29
C=C[C@@]12Nc3c[nH]cc3[C@@H]1CCN[C@@H]2Br C11H14BrN3
C 2.35 -2.14 0.07
C 1.56 -1.25 0.66
C 0.17 -0.80 0.25
N -0.59 -0.64 1.51
C -0.51 0.74 1.80
C -0.79 1.58 2.85
N -0.44 2.84 2.42
C 0.07 2.81 1.15
C 0.03 1.50 0.74
C 0.30 0.62 -0.43
C -0.70 0.77 -1.57
C -0.46 -0.29 -2.63
N -0.06 -1.57 -2.03
C -0.43 -1.83 -0.72
Br -2.52 -1.99 -0.53
H 2.06 -2.67 -0.83
H 3.33 -2.35 0.47
H 1.91 -0.73 1.55
H -1.55 -0.95 1.40
H -1.20 1.41 3.83
H -0.51 3.67 2.99
H 0.41 3.71 0.67
H 1.32 0.72 -0.82
H -0.62 1.76 -2.02
H -1.71 0.68 -1.16
H 0.33 0.02 -3.31
H -1.38 -0.43 -3.22
H -0.22 -2.35 -2.64
H -0.18 -2.84 -0.43

Rotational constants (GHz): 0.692, 0.369, 0.328

C=C[C@@]12Nc3c[nH]cc3[C@@H]1CCN[C@H]2Br, C11H14BrN3:

29
C=C[C@@]12Nc3c[nH]cc3[C@@H]1CCN[C@H]2Br C11H14BrN3
C -1.73 2.10 1.36
C -0.55 1.49 1.41
C -0.28 0.12 0.85
N -1.41 -0.27 -0.04
C -1.04 0.32 -1.28
C -1.64 0.69 -2.45
N -0.64 1.27 -3.22
C 0.56 1.29 -2.54
C 0.33 0.69 -1.32
C 0.99 0.18 -0.08
C 1.57 -1.22 -0.35
C 1.65 -2.09 0.89
N 0.32 -2.16 1.49
C -0.18 -0.93 1.95
Br 0.96 -0.21 3.49
H -2.59 1.63 0.90
H -1.85 3.09 1.78
H 0.29 1.98 1.86
H -1.44 -1.28 -0.12
H -2.64 0.62 -2.81
H -0.79 1.69 -4.11
H 1.44 1.72 -2.98
H 1.74 0.83 0.36
H 0.94 -1.72 -1.09
H 2.56 -1.11 -0.80
H 1.95 -3.10 0.62
H 2.37 -1.68 1.60
H 0.26 -2.88 2.19
H -1.14 -1.05 2.45

Rotational constants (GHz): 0.984, 0.321, 0.282

C=C[C@@]12Nc3c[nH]cc3[C@H]1CCN[C@@H]2Br, C11H14BrN3:

29
C=C[C@@]12Nc3c[nH]cc3[C@H]1CCN[C@@H]2Br C11H14BrN3
C -1.68 0.58 1.98
C -0.47 0.10 1.70
C -0.11 -0.73 0.47
N -1.31 -1.15 -0.27
C -1.61 -0.02 -1.08
C -2.66 0.52 -1.77
N -2.16 1.66 -2.38
C -0.84 1.84 -2.07
C -0.48 0.80 -1.25
C 0.66 0.10 -0.59
C 1.90 0.74 0.01
C 2.76 -0.40 0.53
N 2.01 -1.27 1.45
C 0.81 -1.85 0.97
Br 1.12 -3.23 -0.47
H -2.53 0.44 1.32
H -1.84 1.15 2.88
H 0.35 0.29 2.38
H -2.06 -1.45 0.33
H -3.68 0.22 -1.90
H -2.72 2.31 -2.90
H -0.29 2.68 -2.46
H 1.02 -0.65 -1.32
H 1.64 1.44 0.81
H 2.45 1.29 -0.75
H 3.62 -0.02 1.09
H 3.14 -0.98 -0.32
H 2.60 -1.96 1.88
H 0.35 -2.45 1.75

Rotational constants (GHz): 0.766, 0.354, 0.322

C=C[C@@]12Nc3c[nH]cc3[C@H]1CCN[C@H]2Br, C11H14BrN3:

29
C=C[C@@]12Nc3c[nH]cc3[C@H]1CCN[C@H]2Br C11H14BrN3
C 0.29 -1.78 1.88
C -0.25 -1.60 0.68
C -0.81 -0.29 0.16
N -1.06 0.70 1.23
C 0.20 1.29 1.44
C 0.88 2.01 2.39
N 2.12 2.29 1.83
C 2.22 1.77 0.57
C 1.04 1.14 0.30
C 0.20 0.48 -0.75
C 0.70 -0.40 -1.87
C -0.54 -0.78 -2.69
N -1.57 -1.38 -1.84
C -2.01 -0.55 -0.74
Br -3.44 -1.49 0.20
H 0.40 -0.98 2.60
H 0.65 -2.76 2.17
H -0.33 -2.43 -0.01
H -1.47 0.27 2.05
H 0.63 2.33 3.38
H 2.86 2.76 2.32
H 3.12 1.90 -0.01
H -0.39 1.28 -1.21
H 1.40 0.13 -2.51
H 1.20 -1.29 -1.49
H -0.29 -1.50 -3.46
H -0.90 0.13 -3.19
H -2.37 -1.65 -2.40
H -2.46 0.40 -1.02

Rotational constants (GHz): 0.877, 0.329, 0.276